**Heats of reaction (calculated, isolated molecules, 298.15 K, ±0.6 kcal/mol)**

reaction: type | heat of reaction (kcal/mol)
C=COC(C=C)CC(C)=O + hydrogen, [H][H] ⇌ C=COC(CC)CC(C)=O: hydrogenation of the C=C bond | -31.4
C=COC(C=C)CC(C)=O + hydrogen bromide, Br ⇌ C=COC(CCBr)CC(C)=O: addition of hydrogen bromide to the C=C bond | -18.4